## Calculated bonds broken and formed (gas phase, 298.15 K, bond dissociation enthalpies in kcal/mol, machine-learned potential, ±0.5 kcal/mol)

C#Cc1nccc(C(N)=O)n1 + methane (C) → C#Cc1nccc(C(C)=O)n1 + ammonia (N)
Broken: C-N in C#Cc1nccc(C(N)=O)n1 106.7, C-H in methane (C) 104.7
Formed: C-C in C#Cc1nccc(C(C)=O)n1 90.1, N-H in ammonia (N) 107.2
ΔH = 211.4 - 197.3 = 14.1 kcal/mol

C#Cc1nccc(C2CC2)n1 + hydrogen bromide (Br) → bromoacetylene (C#CBr) + c1cc(C2CC2)ncn1
Broken: C-C in C#Cc1nccc(C2CC2)n1 132.7, Br-H in hydrogen bromide (Br) 87.2
Formed: C-Br in bromoacetylene (C#CBr) 95.3, C-H in c1cc(C2CC2)ncn1 108.3
ΔH = 219.9 - 203.6 = 16.3 kcal/mol

C#Cc1nccc(Cl)n1 + bromine (BrBr) → C#Cc1ncc(Br)c(Cl)n1 + hydrogen bromide (Br)
Broken: C-H in C#Cc1nccc(Cl)n1 116.1, Br-Br in bromine (BrBr) 46.0
Formed: C-Br in C#Cc1ncc(Br)c(Cl)n1 82.1, H-Br in hydrogen bromide (Br) 87.2
ΔH = 162.1 - 169.3 = -7.2 kcal/mol